Bond strengths, computed (isolated molecules, 298.15 K, ±0.5 kcal/mol)

Brc1cccc(-c2ccccc2)c1

| bond | radicals formed | bond dissociation enthalpy (kcal/mol) |
| --- | --- | --- |
| C-Br | bromine atom ([Br]) + [c]1cccc(-c2ccccc2)c1 | 82.1 |
| C-C | Brc1c[c]ccc1 + phenyl radical ([c]1ccccc1) | 118.1 |
| C-H | Brc1[c]ccc(-c2ccccc2)c1 + hydrogen atom ([H]) | 114.4 |
| C-H | Brc1c[c]cc(-c2ccccc2)c1 + hydrogen atom ([H]) | 112.7 |
| C-H | Brc1cc[c]c(-c2ccccc2)c1 + hydrogen atom ([H]) | 113.2 |
| C-H | Brc1cccc(-c2[c]cccc2)c1 + hydrogen atom ([H]) | 112.6 |
| C-H | Brc1cccc(-c2c[c]ccc2)c1 + hydrogen atom ([H]) | 112.7 |
| C-H | Brc1cccc(-c2cc[c]cc2)c1 + hydrogen atom ([H]) | 113.1 |
| C-H | Brc1[c]c(-c2ccccc2)ccc1 + hydrogen atom ([H]) | 113.8 |

ClC1CCNCC1

| bond | radicals formed | bond dissociation enthalpy (kcal/mol) |
| --- | --- | --- |
| C-Cl | chlorine atom ([Cl]) + [CH]1CCNCC1 | 86.1 |
| C-H | Cl[C]1CCNCC1 + hydrogen atom ([H]) | 96.5 |
| C-H | ClC1[CH]CNCC1 + hydrogen atom ([H]) | 99.7 |
| C-H | ClC1C[CH]NCC1 + hydrogen atom ([H]) | 91.9 |
| N-H | ClC1CC[N]CC1 + hydrogen atom ([H]) | 95.6 |

C1CNCC2CCC2C1

| bond | radicals formed | bond dissociation enthalpy (kcal/mol) |
| --- | --- | --- |
| C-H | [CH]1CNCC2CCC2C1 + hydrogen atom ([H]) | 97.9 |
| C-H | [CH]1CCC2CCC2CN1 + hydrogen atom ([H]) | 91.4 |
| N-H | C1C[N]CC2CCC2C1 + hydrogen atom ([H]) | 94.7 |
| C-H | [CH]1NCCCC2CCC12 + hydrogen atom ([H]) | 90.8 |
| C-H | C1CNC[C]2CCC2C1 + hydrogen atom ([H]) | 96.8 |
| C-H | [CH]1CC2CCCNCC12 + hydrogen atom ([H]) | 99.0 |
| C-H | [CH]1CC2CNCCCC12 + hydrogen atom ([H]) | 99.0 |
| C-H | C1CNCC2CC[C]2C1 + hydrogen atom ([H]) | 96.1 |
| C-H | [CH]1CCNCC2CCC12 + hydrogen atom ([H]) | 96.8 |

O=C(O)OCC1CO1

| bond | radicals formed | bond dissociation enthalpy (kcal/mol) |
| --- | --- | --- |
| C-O | O=[C]OCC1CO1 + hydroxyl radical ([OH]) | 112.0 |
| C-O | O=[C]O + [O]CC1CO1 | 101.8 |
| C-O | [O]C(=O)O + [CH2]C1CO1 | 86.4 |
| C-C | [CH2]OC(=O)O + [CH]1CO1 | 95.3 |
| O-H | [O]C(=O)OCC1CO1 + hydrogen atom ([H]) | 110.4 |
| C-H | O=C(O)O[CH]C1CO1 + hydrogen atom ([H]) | 96.7 |
| C-H | O=C(O)OC[C]1CO1 + hydrogen atom ([H]) | 104.0 |
| C-H | O=C(O)OCC1[CH]O1 + hydrogen atom ([H]) | 104.0 |